# Geometry, calculated (isolated molecules, Å, at the energy minimum)

27
C9H14N2OSi
Si 0.80 0.36 0.21
C 0.13 -2.05 3.12
C -1.48 1.29 -3.17
H 2.24 2.17 -0.70
N -2.58 0.55 -2.99
N -1.64 -0.25 -0.95
H 0.52 0.47 2.64
H -1.03 0.67 1.83
C -0.53 0.50 -1.14
C -0.10 0.08 1.83
O -1.28 -1.97 1.26
H 2.42 -0.94 -1.15
H 2.66 -1.21 0.58
H 0.80 -1.56 3.81
H -3.47 -0.80 -1.71
C -2.59 -0.19 -1.88
H -1.52 -1.37 0.53
C 1.91 -1.08 -0.19
H -1.46 1.90 -4.07
H 1.32 -2.00 -0.24
H 1.10 2.81 0.48
C -0.43 1.30 -2.27
H -0.10 -3.09 3.26
C -0.41 -1.36 2.11
H 2.53 1.92 1.01
C 1.75 1.96 0.25
H 0.44 1.92 -2.45
SMILES: C=C(O)C[Si](C)(C)c1ccncn1

38
C14H18N2O3S
H 0.95 -3.33 1.41
H 1.94 3.70 -3.85
C -0.92 1.25 -2.41
N 1.57 3.68 -1.76
H 2.41 3.68 -1.21
H -1.88 -0.82 3.80
C 1.63 4.36 -3.04
C 0.08 0.64 -0.32
C 0.91 1.74 -0.48
C -0.20 -1.96 2.55
O -1.61 -1.62 0.63
C -0.53 -1.18 1.31
H -2.20 -2.04 1.28
O 0.83 -1.36 3.26
C 1.08 -3.72 3.55
H 0.66 4.77 -3.29
C -1.88 1.08 -3.54
C 0.30 -3.39 2.27
H 1.10 0.06 1.50
H 0.46 -4.27 4.25
H -3.45 0.06 -4.49
C -2.79 0.11 -3.63
H 1.96 -4.31 3.33
H 1.65 1.98 0.27
H -1.53 -0.45 -1.26
C 1.44 -2.34 4.12
C 0.25 -0.18 0.87
H 1.05 -2.21 5.13
H 2.50 -2.13 4.12
H -0.50 -4.09 2.06
S -1.74 -2.14 3.59
H -2.89 -0.64 -2.86
C -0.87 0.39 -1.33
O -1.76 2.02 -4.51
N -0.11 2.31 -2.56
H -1.04 2.60 -4.20
C 0.78 2.56 -1.61
H 2.34 5.18 -2.95
SMILES: C=C(O)c1cc(/C=C(\O)[C@@]2(S)CCCO2)cc(NC)n1

30
C15H10N2O2S
C 2.80 -2.25 -0.02
S 0.46 0.97 -5.25
H -4.26 1.09 3.47
H -2.89 0.40 -0.53
C 1.62 0.78 -3.18
C -1.47 -0.08 1.02
C 0.99 -0.96 2.04
O 1.67 -0.95 -1.60
C 1.81 -1.40 -0.28
H 3.52 -2.52 -0.78
H 2.02 2.87 -5.57
H -0.63 -0.48 -0.92
H -4.65 1.13 1.02
C -2.27 0.32 3.30
O 2.55 1.05 -1.00
C 1.71 2.08 -4.90
H -2.10 0.31 4.36
H 0.19 -0.56 3.97
C -1.25 -0.11 2.42
H 1.95 -1.27 2.42
H 2.89 -2.70 0.96
N 2.25 1.86 -3.73
N 0.65 0.18 -3.83
C 0.76 -0.94 0.63
C -3.48 0.76 2.80
C -2.72 0.38 0.54
C -0.44 -0.50 0.15
C 2.01 0.34 -1.80
C 0.01 -0.56 2.90
C -3.70 0.79 1.40
SMILES: C=C(OC(=O)c1ncsn1)c1ccc2ccccc2c1

41
C14H20N2O4S
H -0.04 -3.11 4.30
H 1.23 2.14 -4.36
C 2.29 1.87 -1.09
H -1.48 -2.13 4.74
C -2.08 -2.59 0.19
H 3.13 2.56 -1.21
C -0.95 -2.64 3.93
C 1.89 1.33 -2.46
O 0.50 -1.46 2.43
O -3.14 1.38 2.84
H 0.48 0.38 -0.21
N -0.74 -0.95 -3.59
H 2.36 3.18 -3.48
H -2.03 -3.29 -0.63
C -1.33 -1.33 -2.47
O -1.79 0.33 4.65
H -0.68 1.96 1.74
H -1.62 -3.40 3.52
H 3.93 1.25 -3.18
H -2.74 -1.30 2.45
O -1.55 -0.39 1.00
C -0.61 -1.65 2.86
C -0.55 1.66 2.78
S -1.95 0.72 3.28
C 3.08 0.58 -3.07
H 3.37 -0.26 -2.44
C -1.78 -0.80 2.31
H 2.61 1.08 -0.42
N 0.28 -0.10 -3.54
H 1.48 2.43 -0.63
C 0.12 0.01 -1.16
C 0.71 0.38 -2.37
H 0.67 3.06 -2.96
C 1.51 2.50 -3.38
H -0.54 2.53 3.44
C -0.93 -0.89 -1.20
H -2.55 -2.93 1.10
H -2.17 -2.00 -2.59
C -1.58 -1.37 0.03
H 2.81 0.19 -4.05
H 0.35 1.07 2.91
SMILES: C=C(O[C@@H](C(C)=O)S(C)(=O)=O)c1cnnc(C(C)(C)C)c1

49
C17H27NO4
H 2.64 1.61 1.90
C -1.76 1.65 -0.30
C -2.86 2.03 -1.28
H -0.87 -5.96 -2.22
C 0.64 -1.21 2.28
C -0.41 -0.75 1.27
H 1.26 -2.00 1.85
H -1.64 -0.38 -1.05
C -0.25 2.48 2.34
O 0.14 -2.04 -1.20
H -0.57 0.77 -1.83
C 1.83 -0.47 -1.91
C -0.50 -4.20 -1.76
C 1.06 1.17 0.50
H -3.25 3.99 -0.79
H -4.56 3.17 -1.27
H -2.40 2.30 -2.24
C -0.81 2.81 -0.05
H 1.05 3.25 0.94
H 1.21 0.13 -2.57
C 0.31 2.45 0.94
O -1.65 -3.87 -1.84
N -3.71 3.09 -0.73
H 2.67 0.13 -1.57
C 1.88 -3.71 -1.25
C 0.62 -3.28 -1.38
O 0.20 3.17 3.22
H 1.74 -1.50 -0.04
H 0.94 0.63 3.35
H 2.09 -4.76 -1.41
O -0.08 -5.46 -2.00
H -0.99 -1.61 0.91
H -0.35 3.10 -1.00
C -0.97 0.46 -0.86
H -1.35 3.68 0.33
H -1.12 -0.10 1.78
H 0.15 -1.65 3.14
H 1.60 1.51 -0.39
C 1.04 -1.03 -0.74
C 0.17 -0.02 0.05
H 2.70 -3.06 -0.99
C 2.11 0.73 1.54
H -2.25 1.37 0.63
H -1.15 1.87 2.54
C 1.52 -0.04 2.72
H 2.86 0.11 1.05
H -3.49 1.16 -1.46
H 2.34 -0.41 3.35
H 2.23 -1.30 -2.50
SMILES: C=C(O[C@@H](C)[C@@]12CCCC[C@@H]1[C@H](C=O)C[C@@H](CN)C2)C(=O)O

49
C17H27NO4
H 1.00 -0.33 -2.14
N -3.90 -0.89 -0.90
H -2.21 3.89 3.05
H -1.12 -0.29 -2.73
H 3.00 -1.58 -1.32
H -3.97 -0.12 -0.26
H -4.85 -1.12 -1.17
O -0.66 3.33 4.59
C 1.03 -0.73 -1.11
H 4.22 0.53 -0.70
O 1.68 -3.78 -2.35
C 0.27 0.33 -0.28
C 0.94 1.68 -0.62
H -3.36 0.47 -2.47
H 1.58 0.29 3.60
H 0.77 1.86 -1.69
H 1.43 0.23 1.53
H -1.11 -1.45 1.40
H -1.48 -2.70 -2.21
C -0.13 -1.20 1.80
C 0.39 0.11 1.24
H 0.59 -2.73 -0.34
C 0.00 1.61 3.06
H 0.68 -2.37 -3.38
H -1.84 0.16 0.18
C -1.22 0.38 -0.69
H -1.70 -2.31 -0.53
C 2.44 1.71 -0.34
H -3.35 -1.25 -2.87
C 0.96 1.14 3.86
C 0.96 -2.82 -2.40
H 3.18 0.71 -2.09
H -1.48 1.40 -0.99
C -1.17 -2.00 -1.43
C -3.11 -0.53 -2.08
C -0.82 2.77 3.53
H 2.62 -1.08 0.31
O -1.75 3.15 2.64
C 3.18 0.55 -1.01
H -0.22 -1.12 2.89
C 0.36 -2.11 -1.21
H 0.56 -2.01 1.59
H 2.85 2.66 -0.69
C -1.61 -0.59 -1.80
H 0.44 2.48 -0.08
H 1.11 1.63 4.81
H 2.62 1.68 0.74
O -0.36 1.19 1.83
C 2.51 -0.80 -0.74
SMILES: C=C(O[C@@H](C)[C@@]12CCCC[C@H]1[C@H](C=O)C[C@@H](CN)C2)C(=O)O